Distorted molecules, calculated positions (Å) and forces (eV/Å, ±0.009). Atoms in the order of the SMILES, hydrogens last

**CN(C)c1ccc(C2CCC2)s1**

Energy above the relaxed shape: 4.200 eV

atom  x (Å)   y (Å)   z (Å)   Fx (eV/Å)  Fy (eV/Å)  Fz (eV/Å)
C1    0.570   -1.561  2.893   1.044      -1.184     3.560
N2    1.562   -1.399  1.830   1.981      -5.037     4.801
C3    2.404   -2.747  1.751   -4.668     2.446      -6.381
C4    1.116   -1.052  0.672   -2.553     3.511      -2.340
C5    1.541   -1.274  -0.575  0.334      -1.953     -1.884
C6    0.793   -0.519  -1.487  -2.116     3.563      -2.381
C7    -0.188  0.517   -0.941  5.803      -5.684     -3.085
C8    -0.958  1.463   -1.649  -1.906     0.199      1.204
C9    -2.470  1.335   -1.461  0.801      0.685      0.707
C10   -2.653  2.768   -1.505  3.538      3.641      -0.525
C11   -0.911  2.897   -1.168  -3.351     0.337      -4.079
S12   -0.066  0.301   0.664   -0.085     -0.477     3.458
H13   -0.194  -2.443  2.795   1.201      1.673      -0.326
H14   1.269   -1.885  3.886   -2.097     0.995      -2.445
H15   0.069   -0.588  3.167   0.460      -1.182     -0.491
H16   1.847   -3.631  1.247   0.569      1.616      0.832
H17   3.204   -2.454  1.151   1.425      0.068      -1.080
H18   2.718   -2.976  2.616   1.971      -1.546     6.455
H19   2.213   -2.144  -0.871  -0.902     1.535      0.377
H20   0.977   -0.527  -2.606  -0.306     -0.147     1.506
H21   -0.871  1.479   -2.671  1.055      -0.435     -2.464
H22   -2.781  1.065   -0.521  -0.105     -1.277     2.500
H23   -3.024  0.783   -2.111  -1.259     -1.693     -2.143
H24   -3.269  3.394   -0.932  -1.009     0.056      1.497
H25   -2.735  3.214   -2.457  -0.051     0.068      -1.552
H26   -0.788  2.945   -0.178  0.652      0.507      3.728
H27   -0.299  3.594   -1.769  -0.424     -0.287     0.551

**C=C[C@@H]([SiH3])S/C=C\Cc1ccccc1**

Energy above the relaxed shape: 1.618 eV

atom  x (Å)   y (Å)   z (Å)   Fx (eV/Å)  Fy (eV/Å)  Fz (eV/Å)
C1    -3.374  2.619   -1.649  -0.206     -3.113     -0.012
C2    -2.435  1.826   -2.199  -1.395     1.064      1.143
C3    -2.451  0.404   -2.086  -1.103     -3.231     1.855
Si4   -2.575  -0.480  -3.729  0.406      0.262      -1.069
S5    -0.907  -0.289  -1.232  -0.761     0.575      0.189
C6    -1.084  0.458   0.390   -2.547     2.566      -4.962
C7    -0.621  0.028   1.473   2.687      -3.205     6.039
C8    0.196   -1.261  1.639   -0.865     -1.588     -1.389
C9    1.646   -1.020  1.755   3.510      1.967      -0.668
C10   2.404   -1.196  2.979   -6.008     -2.086     -0.658
C11   3.687   -0.983  3.140   1.981      1.603      -4.628
C12   4.396   -0.494  2.004   1.386      0.652      1.891
C13   3.746   -0.156  0.864   -1.483     -0.167     -0.513
C14   2.388   -0.408  0.662   -1.305     -1.553     2.749
H15   -4.267  2.191   -1.150  0.814      0.410      -0.271
H16   -3.269  3.620   -1.767  -0.079     2.902      -0.183
H17   -1.608  2.214   -2.711  1.051      0.850      -0.632
H18   -3.383  0.032   -1.468  1.708      0.698      -0.976
H19   -2.594  -1.958  -3.604  0.022      0.218      0.089
H20   -3.842  -0.012  -4.390  0.414      -0.160     0.188
H21   -1.366  -0.041  -4.565  -0.751     -0.319     0.423
H22   -1.639  1.406   0.361   0.216      -0.395     -0.107
H23   -0.728  0.514   2.465   -0.210     0.211      -1.055
H24   -0.096  -1.925  2.475   -0.323     0.762      -0.099
H25   0.020   -1.931  0.725   0.188      0.961      0.975
H26   1.790   -1.722  3.747   0.682      0.685      -0.175
H27   4.194   -1.204  3.960   1.909      -0.878     3.586
H28   5.471   -0.196  2.078   -1.002     -0.546     0.094
H29   4.253   0.375   0.126   0.959      0.548      -1.272
H30   1.842   -0.204  -0.234  0.106      0.308      -0.548

**O=[N+]([O-])c1ccc([C@@H]2N[C@H]2[C@@H]2CO2)cc1**

Energy above the relaxed shape: 0.498 eV

atom  x (Å)   y (Å)   z (Å)   Fx (eV/Å)  Fy (eV/Å)  Fz (eV/Å)
O1    -1.822  -4.871  -0.821  0.498      0.776      0.408
N2    -1.823  -3.850  -1.507  -2.194     -2.375     -2.250
O3    -2.466  -3.847  -2.605  1.399      0.976      1.786
C4    -1.096  -2.696  -1.086  -0.859     1.085      -1.914
C5    -1.103  -1.562  -1.902  -0.781     0.106      -1.579
C6    -0.402  -0.443  -1.517  0.194      0.029      1.003
C7    0.295   -0.432  -0.279  -0.338     0.104      -0.959
C8    0.950   0.801   0.184   1.119      0.262      -1.878
N9    1.934   0.664   1.299   -0.465     -0.039     -0.329
C10   0.671   1.410   1.448   -0.456     -0.007     2.176
C11   0.750   2.876   1.665   -0.298     0.262      -2.806
C12   0.136   3.796   0.669   0.364      -0.289     0.891
O13   1.546   3.575   0.649   -0.413     -0.213     0.703
C14   0.327   -1.583  0.463   -0.410     -0.818     1.389
C15   -0.440  -2.697  0.074   1.824      -1.571     2.932
H16   -1.683  -1.570  -2.860  0.684      -0.094     1.111
H17   -0.415  0.461   -2.100  -0.046     0.063      -0.262
H18   1.240   1.507   -0.625  -0.196     -0.553     0.628
H19   2.673   1.331   1.113   0.074      0.116      0.029
H20   -0.040  0.904   2.125   0.361      0.245      -0.421
H21   0.909   3.188   2.653   0.223      0.558      1.136
H22   -0.409  3.398   -0.166  -0.108     -0.314     -0.241
H23   -0.191  4.770   0.992   0.116      0.256      0.065
H24   0.854   -1.606  1.435   -0.269     0.052      -0.836
H25   -0.439  -3.644  0.695   -0.026     1.382      -0.782

**C#CCc1ncccc1CCl**

Energy above the relaxed shape: 0.285 eV

atom  x (Å)   y (Å)   z (Å)   Fx (eV/Å)  Fy (eV/Å)  Fz (eV/Å)
C1    -1.495  -0.334  3.040   3.443      -0.169     -2.154
C2    -0.443  -0.377  2.395   -2.387     0.245      1.354
C3    0.784   -0.355  1.596   0.934      -0.185     1.812
C4    0.605   0.296   0.277   0.404      0.410      -0.204
N5    1.218   1.474   0.148   0.062      0.244      0.717
C6    1.083   2.147   -0.970  -0.346     -0.055     -1.406
C7    0.379   1.653   -2.082  0.017      -1.146     1.846
C8    -0.226  0.413   -1.960  -0.062     -0.688     0.620
C9    -0.117  -0.298  -0.744  -0.243     0.194      -0.652
C10   -0.754  -1.646  -0.562  -0.057     0.580      -2.573
Cl11  0.424   -2.960  -0.803  0.262      -0.242     -0.012
H12   -2.376  -0.308  3.573   -1.161     0.022      0.745
H13   1.582   0.170   2.216   -0.955     -0.482     -1.046
H14   1.122   -1.385  1.473   0.050      -0.073     -0.062
H15   1.556   3.113   -1.042  0.147      0.098      0.147
H16   0.296   2.175   -2.970  -0.045     1.134      -1.527
H17   -0.793  -0.052  -2.766  0.183      0.266      0.056
H18   -1.530  -1.789  -1.349  0.507      0.055      0.755
H19   -1.158  -1.773  0.387   -0.752     -0.208     1.580